## Heats of reaction (calculated, isolated molecules, 298.15 K, ±0.7 kcal/mol)

reaction: type, ΔH (kcal/mol)
NC(=O)C1CCCS1 + ClCl → NC(=O)C1(Cl)CCCS1 + Cl: chlorination of a saturated carbon, -27.8
NC(=O)C1CCCS1 + C → CC1CCCS1 + NC=O: exchange of groups with methane, 9.3
NC(=O)C1CCCS1 + O → N + O=C(O)C1CCCS1: hydrolysis of the C(=O)-N bond, 2.7
NC(=O)C1CCCS1 + ClCl → NC(=O)C1SCCC1Cl + Cl: chlorination of a saturated carbon, -28.9
NC(=O)C1CCc2nc(CCO)cnc21 → NC(=O)C1CCc2nc(CC=O)cnc21 + [H][H]: loss of hydrogen from the alcohol, 19.9
NC(=O)C1CCc2nc(CCO)cnc21 + C → CCO + Cc1cnc2c(n1)CCC2C(N)=O: exchange of groups with methane, 4.4
NC(=O)C1CCc2nc(CCO)cnc21 + ClCl → NC(=O)C1CC(Cl)c2nc(CCO)cnc21 + Cl: chlorination of a saturated carbon, -27.8
NC(=O)C1CCc2nc(CCO)cnc21 + ClCl → NC(=O)C1CCc2nc(CC(O)Cl)cnc21 + Cl: chlorination of a saturated carbon, -35.2